**Proton affinities of CON1CC(C(C)=O)CC1=O (calculated, isolated molecules, 298.15 K, machine-learned potential, ±0.5 kcal/mol)**

| ion formed | atom | proton affinity (kcal/mol) |
| --- | --- | --- |
| CON1CC(C(C)=O)CC1=[OH+] | O | 217.2 |
| CON1CC(C(C)=[OH+])CC1=O | O | 199.5 |